Relaxed molecules: calculated positions (Å); atoms in the order of the SMILES, hydrogens last

N#Cc1ccc([C@H](O)C(=O)CS)cc1

Double bond: C9=O10
Triple bond: N1#C2
Aromatic bonds: C3:C4, C3:C14, C4:C5, C5:C6, C6:C13, C13:C14

C7 [C@H]: H17, O8, C9 anticlockwise seen from C6

N1: at (5.36, 0.30, -0.50)
C2: at (4.23, 0.14, -0.28)
C3: at (2.83, -0.05, -0.02)
C4: at (2.12, 0.91, 0.70)
C5: at (0.77, 0.71, 0.95)
C6: at (0.13, -0.44, 0.50)
C7: at (-1.35, -0.64, 0.74)
O8: at (-1.65, -1.97, 1.04)
C9: at (-2.14, -0.21, -0.50)
O10: at (-2.87, -1.02, -1.04)
C11: at (-2.03, 1.20, -1.00)
S12: at (-2.88, 2.35, 0.12)
C13: at (0.85, -1.40, -0.20)
C14: at (2.20, -1.21, -0.47)
H15: at (2.62, 1.80, 1.05)
H16: at (0.22, 1.44, 1.52)
H17: at (-1.66, 0.02, 1.56)
H18: at (-2.32, -2.24, 0.40)
H19: at (-0.99, 1.53, -1.01)
H20: at (-2.44, 1.26, -2.00)
H21: at (-4.10, 1.81, -0.03)
H22: at (0.35, -2.31, -0.53)
H23: at (2.76, -1.96, -1.01)

N#Cc1ccc([C@H]2C=CCC[C@@H]2Br)cc1

Double bond: C8=C9
Triple bond: N1#C2
Aromatic bonds: C3:C4, C3:C15, C4:C5, C5:C6, C6:C14, C14:C15

N1: at (0.98, -5.36, -2.78)
C2: at (0.89, -4.34, -2.23)
C3: at (0.78, -3.09, -1.54)
C4: at (-0.20, -2.17, -1.91)
C5: at (-0.29, -0.96, -1.24)
C6: at (0.58, -0.65, -0.20)
C7: at (0.46, 0.67, 0.53)
C8: at (0.39, 1.83, -0.43)
C9: at (-0.44, 2.87, -0.29)
C10: at (-1.38, 3.03, 0.86)
C11: at (-1.03, 2.07, 2.00)
C12: at (-0.77, 0.69, 1.44)
Br13: at (-0.54, -0.59, 2.91)
C14: at (1.56, -1.57, 0.16)
C15: at (1.67, -2.79, -0.50)
H16: at (-0.88, -2.41, -2.71)
H17: at (-1.05, -0.24, -1.54)
H18: at (1.34, 0.79, 1.16)
H19: at (1.05, 1.78, -1.28)
H20: at (-0.43, 3.65, -1.05)
H21: at (-2.40, 2.86, 0.52)
H22: at (-1.35, 4.06, 1.22)
H23: at (-0.14, 2.41, 2.52)
H24: at (-1.84, 2.03, 2.73)
H25: at (-1.64, 0.32, 0.90)
H26: at (2.24, -1.34, 0.97)
H27: at (2.43, -3.50, -0.22)

O=[N+]([O-])C1=C[C@H](CCl)C1

Double bonds: O1=N2, C4=C5

C6 [C@H]: H11, C7, C9 anticlockwise seen from C5

O1: at (-1.11, -1.91, 2.42)
N2: at (-1.12, -0.70, 2.22)
O3: at (-1.71, 0.13, 2.89)
C4: at (-0.37, -0.24, 1.08)
C5: at (-0.15, 1.00, 0.62)
C6: at (0.73, 0.46, -0.51)
C7: at (0.19, 0.71, -1.89)
Cl8: at (1.15, -0.20, -3.10)
C9: at (0.45, -0.98, 0.07)
H10: at (-0.46, 1.98, 0.92)
H11: at (1.77, 0.75, -0.44)
H12: at (-0.84, 0.37, -1.98)
H13: at (0.26, 1.76, -2.16)
H14: at (-0.11, -1.63, -0.60)
H15: at (1.32, -1.50, 0.46)